Conformers (calculated, gas phase, atoms numbered as in the SMILES, hydrogens last, machine-learned potential, ±0.1 kcal/mol)

**O=S(=O)(Nc1cncnc1NO)[C@@H]1CC[C@H](NCF)C1**

{"conformer": "1", "shape": "O1-S2-N4-C5 107°; S2-N4-C5-C6 102°; N9-C10-N11-O12 147°; C10-N11-O12-H25 109°; O1-S2-C13-C14 -69°; hydrogen bond N4-H···O12 2.26 Å; hydrogen bond O12-H···O1 2.02 Å; hydrogen bond N17-H···O3 2.19 Å", "energy_above_the_lowest_kcal_per_mol": 0.00}
{"conformer": "2", "shape": "O1-S2-N4-C5 -23°; S2-N4-C5-C6 105°; N9-C10-N11-O12 146°; C10-N11-O12-H25 109°; O1-S2-C13-C14 -178°; hydrogen bond N4-H···O12 2.28 Å; hydrogen bond O12-H···O3 1.99 Å", "energy_above_the_lowest_kcal_per_mol": 2.04}
{"conformer": "3", "shape": "O1-S2-N4-C5 108°; S2-N4-C5-C6 105°; N9-C10-N11-O12 146°; C10-N11-O12-H25 109°; O1-S2-C13-C14 -68°; hydrogen bond N4-H···O12 2.29 Å; hydrogen bond O12-H···O1 2.00 Å", "energy_above_the_lowest_kcal_per_mol": 2.13}
{"conformer": "4", "shape": "O1-S2-N4-C5 -20°; S2-N4-C5-C6 106°; N9-C10-N11-O12 145°; C10-N11-O12-H25 110°; O1-S2-C13-C14 -56°; hydrogen bond N4-H···O12 2.29 Å; hydrogen bond O12-H···O3 2.02 Å", "energy_above_the_lowest_kcal_per_mol": 2.19}
{"conformer": "5", "shape": "O1-S2-N4-C5 32°; S2-N4-C5-C6 112°; N9-C10-N11-O12 -9°; C10-N11-O12-H25 4°; O1-S2-C13-C14 77°; hydrogen bond N11-H···O1 2.04 Å; hydrogen bond O12-H···N9 1.93 Å", "energy_above_the_lowest_kcal_per_mol": 2.54}

**N#C/C=C/[C@@H](O)Cl**

{"conformer": "1", "shape": "C3-C4-C5-O6 0°; C4-C5-O6-H11 -178°", "energy_above_the_lowest_kcal_per_mol": 0.00}
{"conformer": "2", "shape": "C3-C4-C5-O6 129°; C4-C5-O6-H11 179°", "energy_above_the_lowest_kcal_per_mol": 0.93}
{"conformer": "3", "shape": "C3-C4-C5-O6 -134°; C4-C5-O6-H11 -174°", "energy_above_the_lowest_kcal_per_mol": 1.39}
{"conformer": "4", "shape": "C3-C4-C5-O6 125°; C4-C5-O6-H11 -61°", "energy_above_the_lowest_kcal_per_mol": 4.17}

**C[C@@H]1CCC[C@@]2(S)C[C@@H](CO)[C@@H]12**

{"conformer": "1", "shape": "C5-C6-S7-H23 60°; C8-C9-C10-O11 -178°; C9-C10-O11-H29 176°", "energy_above_the_lowest_kcal_per_mol": 0.00}
{"conformer": "2", "shape": "C5-C6-S7-H23 -62°; C8-C9-C10-O11 -68°; C9-C10-O11-H29 57°", "energy_above_the_lowest_kcal_per_mol": 0.57}
{"conformer": "3", "shape": "C5-C6-S7-H23 169°; C8-C9-C10-O11 -63°; C9-C10-O11-H29 -61°", "energy_above_the_lowest_kcal_per_mol": 1.22}
{"conformer": "4", "shape": "C5-C6-S7-H23 -177°; C8-C9-C10-O11 179°; C9-C10-O11-H29 -65°", "energy_above_the_lowest_kcal_per_mol": 1.24}
{"conformer": "5", "shape": "C5-C6-S7-H23 -55°; C8-C9-C10-O11 175°; C9-C10-O11-H29 63°", "energy_above_the_lowest_kcal_per_mol": 1.44}

**C[C@@H]1CCC[C@@]2(S)C[C@H](CO)[C@H]12**

{"conformer": "1", "shape": "C5-C6-S7-H23 79°; C8-C9-C10-O11 -178°; C9-C10-O11-H29 178°; C1 on C2 axial; S7 on C6 axial; C8 on C6 equatorial; C9 on C12 equatorial", "energy_above_the_lowest_kcal_per_mol": 0.00}
{"conformer": "2", "shape": "C5-C6-S7-H23 80°; C8-C9-C10-O11 -179°; C9-C10-O11-H29 63°; C1 on C2 axial; S7 on C6 axial; C8 on C6 equatorial; C9 on C12 equatorial", "energy_above_the_lowest_kcal_per_mol": 0.31}
{"conformer": "3", "shape": "C5-C6-S7-H23 82°; C8-C9-C10-O11 71°; C9-C10-O11-H29 -174°; C1 on C2 axial; S7 on C6 axial; C8 on C6 equatorial; C9 on C12 equatorial", "energy_above_the_lowest_kcal_per_mol": 0.39}
{"conformer": "4", "shape": "C5-C6-S7-H23 84°; C8-C9-C10-O11 68°; C9-C10-O11-H29 60°; C1 on C2 axial; S7 on C6 axial; C8 on C6 equatorial; C9 on C12 equatorial", "energy_above_the_lowest_kcal_per_mol": 0.61}
{"conformer": "5", "shape": "C5-C6-S7-H23 73°; C8-C9-C10-O11 174°; C9-C10-O11-H29 176°", "energy_above_the_lowest_kcal_per_mol": 2.42}

**NC/C=C/C(=O)OCC(N)=O**

{"conformer": "1", "shape": "H12-N1-C2-C3 70°; N1-C2-C3-C4 5°; C3-C4-C5-O6 3°; C4-C5-O7-C8 180°; C5-O7-C8-C9 -90°", "energy_above_the_lowest_kcal_per_mol": 0.00}
{"conformer": "2", "shape": "H12-N1-C2-C3 -54°; N1-C2-C3-C4 119°; C3-C4-C5-O6 2°; C4-C5-O7-C8 -179°; C5-O7-C8-C9 -177°", "energy_above_the_lowest_kcal_per_mol": 0.27}
{"conformer": "3", "shape": "H12-N1-C2-C3 70°; N1-C2-C3-C4 5°; C3-C4-C5-O6 -179°; C4-C5-O7-C8 -176°; C5-O7-C8-C9 -88°; hydrogen bond N10-H···O6 2.05 Å", "energy_above_the_lowest_kcal_per_mol": 0.28}
{"conformer": "4", "shape": "H12-N1-C2-C3 60°; N1-C2-C3-C4 0°; C3-C4-C5-O6 178°; C4-C5-O7-C8 -176°; C5-O7-C8-C9 -88°; hydrogen bond N10-H···O6 2.06 Å", "energy_above_the_lowest_kcal_per_mol": 0.29}
{"conformer": "5", "shape": "H12-N1-C2-C3 172°; N1-C2-C3-C4 -3°; C3-C4-C5-O6 -176°; C4-C5-O7-C8 -179°; C5-O7-C8-C9 -89°", "energy_above_the_lowest_kcal_per_mol": 0.78}

**NC/C=C\C(=O)OCC(N)=O**

{"conformer": "1", "shape": "H12-N1-C2-C3 41°; N1-C2-C3-C4 85°; C3-C4-C5-O6 172°; C4-C5-O7-C8 -175°; C5-O7-C8-C9 157°; hydrogen bond N10-H···N1 2.11 Å", "energy_above_the_lowest_kcal_per_mol": 0.00}
{"conformer": "2", "shape": "H12-N1-C2-C3 -74°; N1-C2-C3-C4 10°; C3-C4-C5-O6 62°; C4-C5-O7-C8 -178°; C5-O7-C8-C9 -90°; hydrogen bond N1-H···O6 2.21 Å; hydrogen bond N10-H···N1 2.20 Å", "energy_above_the_lowest_kcal_per_mol": 0.19}
{"conformer": "3", "shape": "H12-N1-C2-C3 54°; N1-C2-C3-C4 79°; C3-C4-C5-O6 -14°; C4-C5-O7-C8 180°; C5-O7-C8-C9 179°", "energy_above_the_lowest_kcal_per_mol": 0.67}
{"conformer": "4", "shape": "H12-N1-C2-C3 170°; N1-C2-C3-C4 87°; C3-C4-C5-O6 -16°; C4-C5-O7-C8 179°; C5-O7-C8-C9 -178°", "energy_above_the_lowest_kcal_per_mol": 0.76}
{"conformer": "5", "shape": "H12-N1-C2-C3 169°; N1-C2-C3-C4 87°; C3-C4-C5-O6 -19°; C4-C5-O7-C8 -180°; C5-O7-C8-C9 86°", "energy_above_the_lowest_kcal_per_mol": 1.12}